Bonds broken and formed (calculated, isolated molecules, 298.15 K, bond dissociation enthalpies in kcal/mol, ±0.5 kcal/mol)

CCCC(N)C[N+](=O)[O-] + bromine (BrBr) → hydrogen bromide (Br) + NC(CCCBr)C[N+](=O)[O-]
Broken: H-C in CCCC(N)C[N+](=O)[O-] 101.7, Br-Br in bromine (BrBr) 46.0
Formed: H-Br in hydrogen bromide (Br) 87.2, C-Br in NC(CCCBr)C[N+](=O)[O-] 72.2
ΔH = 147.7 - 159.4 = -11.7 kcal/mol

C=CCOC(=O)C(O)[N+](=O)[O-] + water (O) → O=C(OCO)C(O)[N+](=O)[O-] + ethylene (C=C)
Broken: C-C in C=CCOC(=O)C(O)[N+](=O)[O-] 101.1, O-H in water (O) 118.6
Formed: C-O in O=C(OCO)C(O)[N+](=O)[O-] 101.0, C-H in ethylene (C=C) 110.5
ΔH = 219.7 - 211.5 = 8.2 kcal/mol